Addition of methanol to the carbonyl group with CO by substituent, computed (isolated molecules, 298.15 K, ±3 kJ/mol):

| substituent | molecule | product | reaction enthalpy (kJ/mol) |
| --- | --- | --- | --- |
| acetamido | CC(=O)NCC(=O)CCl | COC(O)(CCl)CNC(C)=O | -60 |
| carboxy | O=C(O)CC(=O)CCl | COC(O)(CCl)CC(=O)O | -60 |
| cyano | N#CCC(=O)CCl | COC(O)(CCl)CC#N | -58 |
| fluoro | O=C(CF)CCl | COC(O)(CF)CCl | -57 |
| methoxycarbonyl | COC(=O)CC(=O)CCl | COC(=O)CC(O)(CCl)OC | -55 |
| ethynyl | C#CCC(=O)CCl | C#CCC(O)(CCl)OC | -55 |
| methylthio | CSCC(=O)CCl | COC(O)(CCl)CSC | -53 |
| trifluoromethyl | O=C(CCl)CC(F)(F)F | COC(O)(CCl)CC(F)(F)F | -53 |
| bromo | O=C(CCl)CBr | COC(O)(CCl)CBr | -51 |
| acetoxy | CC(=O)OCC(=O)CCl | COC(O)(CCl)COC(C)=O | -50 |
| phenyl | O=C(CCl)Cc1ccccc1 | COC(O)(CCl)Cc1ccccc1 | -50 |
| H | CC(=O)CCl | COC(C)(O)CCl | -48 |